# Calculated reaction energies (isolated molecules, 298.15 K, ±0.8 kcal/mol)

reaction: type, ΔH (kcal/mol)
CC1(c2ccc(Cl)cc2)OCCO1 + chlorine (ClCl) ⇌ CC1(c2ccc(Cl)cc2Cl)OCCO1 + hydrogen chloride (Cl): chlorination of the aromatic ring, -26.1
CC1(c2ccc(N)cc2)OCCO1 + chlorine (ClCl) ⇌ Nc1ccc(C2(CCl)OCCO2)cc1 + hydrogen chloride (Cl): chlorination of a saturated carbon, -26.7
CC1(c2ccc([N+](=O)[O-])cc2)OCCO1 + chlorine (ClCl) ⇌ CC1(c2ccc([N+](=O)[O-])c(Cl)c2)OCCO1 + hydrogen chloride (Cl): chlorination of the aromatic ring, -22.3
CC1(c2ccncc2)OCCO1 + nitric acid (O[N+](=O)[O-]) ⇌ CC1(c2ccncc2[N+](=O)[O-])OCCO1 + water (O): nitration of the aromatic ring with nitric acid, -24.5
CC1OCCO1 + chlorine (ClCl) ⇌ CC1(Cl)OCCO1 + hydrogen chloride (Cl): chlorination of a saturated carbon, -37.1
COC1(C)OCCO1 + chlorine (ClCl) ⇌ CC1(OCCl)OCCO1 + hydrogen chloride (Cl): chlorination of a saturated carbon, -30.5